## Conformers of C=C[C@@H]1CN[C@@H](OP(C)C)SC[C@@]1(Cl)CC(=O)[C@@H]1CC[C@@H](N)N1 (computed, isolated molecules, atoms numbered as in the SMILES, hydrogens last, from a machine-learned potential, ±0.1 kcal/mol)

conformer: shape | ΔE (kcal/mol)
1: C1-C2-C3-C4 30°; N5-C6-O7-P8 -112°; C6-O7-P8-C9 -54°; C12-C13-C15-C16 72°; C13-C15-C16-O17 64° | 0.00
2: C1-C2-C3-C4 115°; N5-C6-O7-P8 -69°; C6-O7-P8-C9 102°; C12-C13-C15-C16 -55°; C13-C15-C16-O17 19° | 0.71
3: C1-C2-C3-C4 -124°; N5-C6-O7-P8 -110°; C6-O7-P8-C9 47°; C12-C13-C15-C16 71°; C13-C15-C16-O17 56° | 0.85
4: C1-C2-C3-C4 123°; N5-C6-O7-P8 -84°; C6-O7-P8-C9 153°; C12-C13-C15-C16 -67°; C13-C15-C16-O17 71°; hydrogen bond N23-H···O17 2.15 Å | 2.95
5: C1-C2-C3-C4 29°; N5-C6-O7-P8 -176°; C6-O7-P8-C9 -116°; C12-C13-C15-C16 -56°; C13-C15-C16-O17 8° | 2.99